Relaxed molecules, computed positions (Å). Atoms in the order of the SMILES, hydrogens last

21
C10H9NO
C -1.09 -2.52 1.85
C -0.04 -2.07 1.47
C 1.22 -1.50 1.00
C 1.05 -0.05 0.59
N 1.73 0.83 1.31
C 1.59 2.13 1.04
C 0.75 2.62 0.05
C 0.03 1.70 -0.70
C 0.19 0.34 -0.45
C -0.52 -0.67 -1.31
C -1.92 -0.34 -1.77
O 0.03 -1.70 -1.64
H -2.01 -2.92 2.19
H 1.59 -2.08 0.16
H 1.96 -1.51 1.80
H 2.18 2.81 1.64
H 0.66 3.68 -0.12
H -0.63 2.04 -1.48
H -2.53 -0.07 -0.91
H -2.33 -1.21 -2.27
H -1.91 0.50 -2.45

Bonds of each atom but hydrogen, with their lengths:
C1: C2 1.20, H13 1.06
C2: C1 1.20, C3 1.46
C3: C2 1.46, C4 1.52, H14 1.09, H15 1.09
C4: C3 1.52, N5 1.32, C9 1.40
N5: C4 1.32, C6 1.34
C6: N5 1.34, C7 1.39, H16 1.08
C7: C6 1.39, C8 1.39, H17 1.08
C8: C7 1.39, C9 1.39, H18 1.08
C9: C4 1.40, C8 1.39, C10 1.50
C10: C9 1.50, C11 1.51, O12 1.21
C11: C10 1.51, H19 1.09, H20 1.08, H21 1.08
O12: C10 1.21

Double bond: C10=O12
Triple bond: C1#C2
Aromatic bonds: C4:N5, C4:C9, N5:C6, C6:C7, C7:C8, C8:C9

SMILES: C#CCc1ncccc1C(C)=O

---

28
C10H16OSi
C -1.08 -2.72 -0.55
C -1.26 -1.27 -0.11
C -2.49 -1.13 0.78
C -1.34 -0.34 -1.33
Si -1.46 1.48 -0.95
O -0.45 1.87 0.31
C 0.86 1.54 0.42
C 1.39 1.42 1.71
C 2.72 1.08 1.88
C 3.54 0.86 0.77
C 3.01 0.98 -0.50
C 1.68 1.33 -0.69
H -0.99 -3.38 0.31
H -0.19 -2.83 -1.17
H -1.94 -3.05 -1.14
H -0.38 -0.99 0.47
H -2.43 -1.83 1.62
H -2.59 -0.13 1.19
H -3.40 -1.36 0.22
H -2.21 -0.62 -1.94
H -0.47 -0.51 -1.97
H -1.12 2.26 -2.16
H -2.79 1.89 -0.47
H 0.74 1.59 2.55
H 3.13 0.99 2.88
H 4.58 0.59 0.91
H 3.64 0.82 -1.37
H 1.28 1.44 -1.69

Bonds of each atom but hydrogen, with their lengths:
C1: C2 1.53, H13 1.09, H14 1.09, H15 1.09
C2: C1 1.53, C3 1.52, C4 1.54, H16 1.09
C3: C2 1.52, H17 1.10, H18 1.09, H19 1.09
C4: C2 1.54, Si5 1.86, H20 1.10, H21 1.09
Si5: C4 1.86, O6 1.66, H22 1.48, H23 1.47
O6: Si5 1.66, C7 1.36
C7: O6 1.36, C8 1.40, C12 1.40
C8: C7 1.40, C9 1.38, H24 1.08
C9: C8 1.38, C10 1.40, H25 1.08
C10: C9 1.40, C11 1.38, H26 1.08
C11: C10 1.38, C12 1.39, H27 1.09
C12: C7 1.40, C11 1.39, H28 1.08

Aromatic bonds: C7:C8, C7:C12, C8:C9, C9:C10, C10:C11, C11:C12

SMILES: CC(C)C[SiH2]Oc1ccccc1

---

27
C7H16O3Si
C -1.36 -0.13 4.29
C -1.43 -0.03 2.80
O -2.37 -0.41 2.13
O -0.33 0.52 2.29
C -0.30 0.78 0.86
C -0.14 -0.46 0.00
O -1.39 -1.04 -0.38
Si 0.74 -0.07 -1.64
C 2.50 0.44 -1.25
C 0.72 -1.62 -2.67
C -0.17 1.31 -2.49
H -1.19 0.85 4.72
H -2.28 -0.56 4.67
H -0.52 -0.76 4.57
H 0.56 1.43 0.77
H -1.20 1.32 0.58
H 0.46 -1.18 0.56
H -1.97 -1.00 0.39
H 3.02 -0.33 -0.69
H 3.06 0.60 -2.18
H 2.55 1.37 -0.68
H 1.28 -2.42 -2.20
H 1.16 -1.44 -3.66
H -0.31 -1.96 -2.81
H -0.13 2.24 -1.91
H -1.22 1.04 -2.62
H 0.25 1.52 -3.47

Bonds of each atom but hydrogen, with their lengths:
C1: C2 1.49, H12 1.08, H13 1.08, H14 1.09
C2: C1 1.49, O3 1.22, O4 1.33
O3: C2 1.22
O4: C2 1.33, C5 1.45
C5: O4 1.45, C6 1.52, H15 1.08, H16 1.09
C6: C5 1.52, O7 1.43, Si8 1.90, H17 1.09
O7: C6 1.43, H18 0.96
Si8: C6 1.90, C9 1.87, C10 1.86, C11 1.86
C9: Si8 1.87, H19 1.08, H20 1.10, H21 1.09
C10: Si8 1.86, H22 1.08, H23 1.10, H24 1.09
C11: Si8 1.86, H25 1.10, H26 1.09, H27 1.09

Double bond: C2=O3

SMILES: CC(=O)OC[C@@H](O)[Si](C)(C)C

---

16
C6H4N2O4
O 1.58 -4.26 0.38
N 0.92 -3.35 0.12
O 1.54 -2.11 0.68
C 0.79 -1.00 0.35
C 0.60 -0.05 1.34
C -0.12 1.10 1.06
C -0.64 1.26 -0.22
N -1.41 2.47 -0.52
O -1.83 2.61 -1.66
O -1.57 3.28 0.39
C -0.45 0.32 -1.22
C 0.28 -0.82 -0.94
H 1.01 -0.23 2.33
H -0.29 1.85 1.81
H -0.86 0.50 -2.20
H 0.46 -1.56 -1.70

Bonds of each atom but hydrogen, with their lengths:
O1: N2 1.15
N2: O1 1.15, O3 1.50
O3: N2 1.50, C4 1.38
C4: O3 1.38, C5 1.39, C12 1.40
C5: C4 1.39, C6 1.39, H13 1.09
C6: C5 1.39, C7 1.39, H14 1.07
C7: C6 1.39, N8 1.47, C11 1.39
N8: C7 1.47, O9 1.22, O10 1.23
O9: N8 1.22
O10: N8 1.23
C11: C7 1.39, C12 1.38, H15 1.08
C12: C4 1.40, C11 1.38, H16 1.08

Double bonds: O1=N2, N8=O9
Aromatic bonds: C4:C5, C4:C12, C5:C6, C6:C7, C7:C11, C11:C12

SMILES: O=NOc1ccc([N+](=O)[O-])cc1

---

29
C12H14BrNO
C -0.33 3.62 2.88
O -0.90 3.42 1.60
C -0.35 2.46 0.82
C -0.94 2.26 -0.43
C -0.45 1.30 -1.29
C 0.65 0.51 -0.94
C 1.15 -0.58 -1.86
C 0.82 -1.98 -1.33
C -0.66 -2.20 -1.07
Br -1.67 -2.14 -2.74
C -0.95 -3.55 -0.41
C -0.33 -3.62 0.91
N 0.17 -3.64 1.95
C 1.24 0.72 0.30
C 0.75 1.68 1.18
H 0.71 3.94 2.80
H -0.91 4.40 3.35
H -0.39 2.71 3.48
H -1.79 2.88 -0.70
H -0.92 1.15 -2.25
H 0.71 -0.45 -2.85
H 2.23 -0.51 -1.97
H 1.18 -2.74 -2.02
H 1.33 -2.12 -0.37
H -1.07 -1.40 -0.47
H -2.03 -3.70 -0.31
H -0.56 -4.36 -1.03
H 2.09 0.12 0.60
H 1.24 1.81 2.14

Bonds of each atom but hydrogen, with their lengths:
C1: O2 1.42, H16 1.09, H17 1.08, H18 1.09
O2: C1 1.42, C3 1.35
C3: O2 1.35, C4 1.40, C15 1.40
C4: C3 1.40, C5 1.38, H19 1.09
C5: C4 1.38, C6 1.40, H20 1.08
C6: C5 1.40, C7 1.51, C14 1.39
C7: C6 1.51, C8 1.53, H21 1.09, H22 1.09
C8: C7 1.53, C9 1.52, H23 1.09, H24 1.10
C9: C8 1.52, Br10 1.95, C11 1.53, H25 1.08
Br10: C9 1.95
C11: C9 1.53, C12 1.46, H26 1.09, H27 1.09
C12: C11 1.46, N13 1.15
N13: C12 1.15
C14: C6 1.39, C15 1.39, H28 1.08
C15: C3 1.40, C14 1.39, H29 1.09

Triple bond: C12#N13
Aromatic bonds: C3:C4, C3:C15, C4:C5, C5:C6, C6:C14, C14:C15

SMILES: COc1ccc(CC[C@@H](Br)CC#N)cc1

---

19
C7H5ClN2O4
O 2.13 1.09 -1.13
C 1.20 0.97 -1.87
O 1.19 1.31 -3.14
N -0.01 0.40 -1.34
C -0.03 -0.01 0.03
C -0.43 0.90 1.00
C -0.43 0.51 2.34
C -0.04 -0.78 2.67
Cl -0.05 -1.27 4.32
C 0.36 -1.69 1.69
C 0.37 -1.29 0.36
N -1.18 0.17 -2.07
O -1.20 0.49 -3.26
O -2.10 -0.33 -1.47
H 0.31 1.10 -3.52
H -0.72 1.90 0.72
H -0.73 1.20 3.11
H 0.67 -2.68 1.98
H 0.68 -1.98 -0.41

Bonds of each atom but hydrogen, with their lengths:
O1: C2 1.19
C2: O1 1.19, O3 1.31, N4 1.44
O3: C2 1.31, H15 0.98
N4: C2 1.44, C5 1.43, N12 1.40
C5: N4 1.43, C6 1.39, C11 1.38
C6: C5 1.39, C7 1.40, H16 1.08
C7: C6 1.40, C8 1.39, H17 1.08
C8: C7 1.39, Cl9 1.72, C10 1.40
Cl9: C8 1.72
C10: C8 1.40, C11 1.39, H18 1.08
C11: C5 1.38, C10 1.39, H19 1.08
N12: N4 1.40, O13 1.23, O14 1.21
O13: N12 1.23
O14: N12 1.21

Double bonds: O1=C2, N12=O13
Aromatic bonds: C5:C6, C5:C11, C6:C7, C7:C8, C8:C10, C10:C11

SMILES: O=C(O)N(c1ccc(Cl)cc1)[N+](=O)[O-]

---

28
C14H10N2O2
O 2.58 -0.77 5.02
N 1.36 -0.83 5.08
O 0.73 -1.17 6.07
C 0.61 -0.46 3.88
C -0.77 -0.51 3.92
C -1.48 -0.16 2.78
C -0.81 0.24 1.62
C -1.60 0.61 0.43
C -1.08 1.05 -0.70
C -0.55 1.47 -1.82
C -0.14 0.59 -2.93
C -0.27 -0.80 -2.87
C 0.13 -1.55 -3.97
N 0.64 -1.02 -5.09
C 0.75 0.30 -5.13
C 0.38 1.15 -4.09
C 0.59 0.28 1.61
C 1.30 -0.07 2.74
H -1.27 -0.82 4.82
H -2.56 -0.19 2.79
H -2.68 0.53 0.51
H -0.40 2.54 -1.95
H -0.67 -1.28 -2.00
H 0.04 -2.62 -3.95
H 1.16 0.72 -6.05
H 0.50 2.22 -4.19
H 1.11 0.58 0.72
H 2.38 -0.05 2.76

Bonds of each atom but hydrogen, with their lengths:
O1: N2 1.22
N2: O1 1.22, O3 1.22, C4 1.46
O3: N2 1.22
C4: N2 1.46, C5 1.38, C18 1.39
C5: C4 1.38, C6 1.39, H19 1.08
C6: C5 1.39, C7 1.40, H20 1.08
C7: C6 1.40, C8 1.48, C17 1.40
C8: C7 1.48, C9 1.32, H21 1.09
C9: C8 1.32, C10 1.31
C10: C9 1.31, C11 1.47, H22 1.09
C11: C10 1.47, C12 1.40, C16 1.39
C12: C11 1.40, C13 1.39, H23 1.07
C13: C12 1.39, N14 1.34, H24 1.07
N14: C13 1.34, C15 1.33
C15: N14 1.33, C16 1.39, H25 1.09
C16: C11 1.39, C15 1.39, H26 1.08
C17: C7 1.40, C18 1.38, H27 1.07
C18: C4 1.39, C17 1.38, H28 1.08

Double bonds: O1=N2, C8=C9, C9=C10
Aromatic bonds: C4:C5, C4:C18, C5:C6, C6:C7, C7:C17, C11:C12, C11:C16, C12:C13, C13:N14, N14:C15, C15:C16, C17:C18

SMILES: O=[N+]([O-])c1ccc(C=C=Cc2ccncc2)cc1

---

17
C3H7O6P
O 0.34 -0.14 -1.46
C -0.62 0.27 -0.83
C -1.62 1.18 -1.49
O -1.25 1.50 -2.80
C -0.85 -0.07 0.62
O -0.01 -1.12 1.07
P 1.53 -0.78 1.35
O 1.72 0.63 1.65
O 2.29 -1.41 0.14
O 1.93 -1.79 2.47
H -2.59 0.68 -1.47
H -1.71 2.09 -0.88
H -0.43 1.01 -2.98
H -1.88 -0.40 0.76
H -0.69 0.84 1.21
H 1.87 -1.13 -0.69
H 1.98 -1.36 3.33

Bonds of each atom but hydrogen, with their lengths:
O1: C2 1.22
C2: O1 1.22, C3 1.50, C5 1.51
C3: C2 1.50, O4 1.40, H11 1.09, H12 1.10
O4: C3 1.40, H13 0.97
C5: C2 1.51, O6 1.42, H14 1.09, H15 1.10
O6: C5 1.42, P7 1.60
P7: O6 1.60, O8 1.45, O9 1.56, O10 1.56
O8: P7 1.45
O9: P7 1.56, H16 0.97
O10: P7 1.56, H17 0.96

Double bonds: O1=C2, P7=O8

SMILES: O=C(CO)COP(=O)(O)O